Bond lengths and angles of CC(C)[C@H]1CCC[C@H](C#N)O1 (computed, gas phase, atoms numbered as in the SMILES, hydrogens last):

bond,length (Å)
C1-C2,1.525
C2-C3,1.525
C2-C4,1.524
C4-C5,1.520
C5-C6,1.526
C6-C7,1.523
C7-C8,1.527
C8-C9,1.484
C9#N10,1.156
C8-O11,1.408
O11-C4,1.435

angle,value (degrees)
C1-C2-C3,110.6
C1-C2-C4,110.4
C3-C2-C4,113.0
C2-C4-C5,115.1
C2-C4-O11,107.2
C5-C4-O11,110.2
C4-C5-C6,110.0
C5-C6-C7,109.5
C6-C7-C8,110.4
C7-C8-C9,110.4
C7-C8-O11,112.1
C9-C8-O11,110.7
C8-C9-N10,178.7
C8-O11-C4,113.5